Distorted molecules: calculated positions (Å) and forces (eV/Å, ±0.009); atoms in the order of the SMILES, hydrogens last

## O=C(O)CCC(=O)/C=C(/O)c1ccc(Cl)cc1

Energy above the relaxed shape: 6.952 eV

atom x y z Fx Fy Fz
O1 1.172 -2.515 0.822 5.641 4.225 -0.723
C2 0.217 -3.033 1.144 3.168 -9.115 -8.338
O3 -0.018 -4.324 0.417 -0.879 1.202 1.732
C4 -0.754 -2.756 1.912 -10.395 0.024 9.974
C5 -0.731 -1.423 2.419 4.327 6.136 2.426
C6 -0.697 -0.272 1.246 -0.292 -3.545 6.897
O7 -1.223 -0.615 0.297 -2.954 -1.572 -7.447
C8 -0.301 0.989 1.619 2.137 4.845 -0.139
C9 0.063 1.942 0.695 1.735 1.458 -0.282
O10 0.507 3.350 1.084 -1.962 -4.559 0.459
C11 0.275 1.748 -0.778 -1.765 2.243 1.501
C12 -0.169 2.766 -1.583 1.367 -2.729 -4.699
C13 -0.085 2.659 -3.027 2.998 -5.862 1.560
C14 0.559 1.391 -3.559 -1.457 3.035 3.737
Cl15 0.884 1.211 -5.180 0.137 -0.228 -1.215
C16 0.992 0.448 -2.569 0.869 -0.910 -12.693
C17 0.797 0.660 -1.402 1.172 -2.346 15.880
H18 0.773 -4.492 -0.092 0.343 0.218 -0.103
H19 -0.865 -3.468 2.924 0.768 1.280 -2.748
H20 -1.772 -2.826 1.569 -0.081 -1.007 -1.233
H21 -1.390 -1.068 3.264 0.292 -0.863 -1.122
H22 0.352 -1.223 2.828 -1.699 -0.453 -0.061
H23 -0.189 1.226 2.670 -0.076 -0.086 0.038
H24 0.256 3.207 2.022 0.475 1.175 -0.374
H25 -0.619 3.583 -1.281 -1.909 3.856 2.059
H26 -0.230 3.335 -3.778 -0.948 2.164 -1.205
H27 1.440 -0.460 -2.824 0.702 -1.029 -0.980
H28 1.317 -0.207 -0.507 -1.708 2.444 -2.900

## ClC[C@@H](Cl)CC[C@@H]1CO1

Energy above the relaxed shape: 2.482 eV

atom x y z Fx Fy Fz
Cl1 -3.138 -1.444 -0.733 0.760 0.153 -0.089
C2 -2.679 0.282 -0.603 -0.851 2.537 -0.383
C3 -1.088 0.672 -0.476 -4.064 -4.278 3.470
Cl4 -0.833 2.335 -0.483 0.226 1.206 -0.403
C5 -0.649 -0.025 0.948 0.341 5.245 -2.414
C6 0.853 0.016 0.921 -0.829 -1.464 5.946
C7 1.588 -0.924 0.101 0.252 2.815 -1.614
C8 2.796 -0.453 -0.510 2.793 1.444 0.873
O9 1.793 -0.297 -1.403 -2.392 -0.701 0.708
H10 -3.322 0.630 0.266 1.169 -0.083 -0.943
H11 -3.091 0.789 -1.545 0.591 -0.757 1.322
H12 -0.734 0.044 -1.234 1.555 0.050 -1.497
H13 -0.958 -0.980 0.913 -1.475 -3.279 0.132
H14 -1.162 0.602 1.749 0.963 -1.020 -0.826
H15 1.098 -0.067 2.137 0.071 -0.816 -2.643
H16 1.197 0.967 0.891 1.046 3.055 -1.140
H17 1.302 -1.903 0.114 -0.490 -2.462 -0.396
H18 3.535 -1.137 -0.873 0.648 -0.441 0.310
H19 3.222 0.516 -0.094 -0.314 -1.205 -0.415

## C/[N+]([O-])=C\[C@@H]1CO1

Energy above the relaxed shape: 1.058 eV

atom x y z Fx Fy Fz
C1 1.510 -1.034 -1.107 -3.943 6.806 -2.482
N2 0.774 -1.263 0.069 0.367 -1.405 1.110
O3 1.133 -2.402 0.493 -0.300 -0.905 1.069
C4 -0.097 -0.504 0.687 0.057 0.302 -0.361
C5 -0.488 0.832 0.219 -0.010 0.052 -0.038
C6 -1.630 1.511 0.829 -0.016 -0.001 0.015
O7 -1.754 0.936 -0.470 0.016 -0.017 0.034
H8 2.469 -0.687 -0.984 2.245 -0.042 0.698
H9 1.311 -1.699 -1.864 -0.070 -2.026 -1.051
H10 0.948 0.026 -1.610 1.603 -2.670 1.056
H11 -0.532 -0.948 1.568 0.040 -0.063 -0.042
H12 0.282 1.456 -0.214 0.015 -0.025 -0.014
H13 -2.187 1.003 1.607 -0.004 -0.001 0.000
H14 -1.646 2.592 0.859 -0.002 -0.004 0.004

## Cc1ccc(C[C@@H](C=O)CF)cc1

Energy above the relaxed shape: 2.359 eV

atom x y z Fx Fy Fz
C1 -1.472 -0.605 3.834 0.323 2.095 1.727
C2 -0.714 -0.522 2.605 0.398 -1.372 -3.927
C3 0.246 0.422 2.303 1.216 1.635 0.078
C4 0.949 0.616 1.099 -6.460 -8.116 -0.908
C5 0.656 -0.322 -0.031 -2.988 1.384 7.978
C6 1.220 -0.223 -1.258 5.319 1.108 -4.733
C7 0.690 0.906 -2.207 -3.307 -1.063 6.733
C8 1.389 1.098 -3.339 7.626 -0.479 -5.588
O9 2.541 0.635 -3.635 -3.226 0.768 1.332
C10 -0.764 0.627 -2.496 -0.419 -0.889 -0.675
F11 -0.827 -0.603 -3.229 -0.053 1.063 0.603
C12 -0.331 -1.265 0.289 -0.416 -1.054 -0.349
C13 -0.974 -1.415 1.515 0.140 1.664 1.826
H14 -1.795 -1.583 4.052 -0.108 -1.254 0.413
H15 -0.804 -0.185 4.631 -0.898 -0.591 -0.222
H16 -2.385 0.011 3.816 0.349 -0.014 -0.096
H17 0.494 1.144 3.063 0.046 0.195 0.414
H18 1.577 1.309 0.992 5.003 5.449 -0.697
H19 2.360 -0.006 -1.110 -1.790 -0.253 -0.493
H20 1.224 -1.178 -1.766 -0.211 -0.071 -0.449
H21 0.689 1.864 -1.577 0.037 -0.903 -0.893
H22 1.048 1.773 -4.080 -1.108 0.910 -0.793
H23 -1.212 1.392 -3.120 -0.093 0.060 -0.179
H24 -1.358 0.496 -1.591 0.183 -0.034 -0.057
H25 -0.651 -2.004 -0.444 0.327 0.253 -0.293
H26 -1.767 -2.111 1.753 0.106 -0.495 -0.755

## C=C[C@@H](S)C[C@H](C=C)c1ccc(Cl)cc1

Energy above the relaxed shape: 0.518 eV

atom x y z Fx Fy Fz
C1 1.724 0.389 2.615 -1.914 0.405 -0.933
C2 1.425 1.431 1.808 1.151 -0.994 1.011
C3 0.084 1.673 1.279 -0.829 0.363 -1.823
S4 -0.544 3.319 1.782 0.147 -0.427 0.568
C5 0.096 1.710 -0.277 -0.185 1.510 -1.039
C6 0.483 0.391 -0.962 1.626 0.262 0.432
C7 0.552 0.536 -2.466 -2.588 0.199 1.749
C8 1.612 0.406 -3.194 2.200 -0.154 -0.569
C9 -0.367 -0.763 -0.519 -2.383 2.443 -1.605
C10 -1.782 -0.674 -0.721 1.217 1.815 -0.548
C11 -2.595 -1.687 -0.348 -1.870 -0.610 0.443
C12 -2.076 -2.825 0.271 1.315 0.145 -0.608
Cl13 -3.077 -4.120 0.719 -0.572 -0.478 0.260
C14 -0.698 -2.944 0.399 -0.790 0.452 0.185
C15 0.116 -1.878 0.014 0.796 -2.233 1.052
H16 0.951 -0.340 2.883 0.229 0.365 -0.062
H17 2.681 0.201 2.988 1.384 -0.082 0.423
H18 2.221 2.120 1.516 -0.319 -0.052 0.052
H19 -0.644 0.909 1.545 0.136 -0.036 0.425
H20 -0.363 3.057 3.096 -0.135 0.288 -0.288
H21 0.818 2.532 -0.628 -0.885 -1.133 0.499
H22 -0.910 2.023 -0.689 0.859 -0.186 0.698
H23 1.517 0.198 -0.640 -0.166 -0.215 0.026
H24 -0.421 0.751 -2.902 0.101 -0.051 -0.307
H25 1.597 0.499 -4.249 -0.177 0.123 -0.823
H26 2.599 0.237 -2.774 -0.171 -0.121 0.157
H27 -2.215 0.263 -1.162 0.437 -1.115 0.427
H28 -3.681 -1.608 -0.479 0.501 -0.066 0.026
H29 -0.263 -3.807 0.848 0.134 -0.490 0.168
H30 1.159 -2.000 0.183 0.752 0.071 0.004

## FC(F)(F)c1ccc(C/C=C/c2ccco2)cc1

Energy above the relaxed shape: 3.819 eV

atom x y z Fx Fy Fz
F1 0.460 -1.250 4.860 0.774 3.243 2.364
C2 0.657 -2.179 4.041 -0.334 -2.422 -3.325
F3 -0.076 -3.178 4.502 0.010 -2.081 1.076
F4 1.947 -2.563 3.894 -0.120 0.229 1.435
C5 0.155 -1.945 2.692 -2.505 3.120 -6.056
C6 0.804 -2.466 1.475 -2.416 1.523 3.615
C7 0.265 -2.217 0.266 -2.289 1.842 -3.041
C8 -0.947 -1.451 0.093 0.505 0.796 -2.603
C9 -1.554 -0.932 -1.373 4.484 -6.615 3.336
C10 -0.887 0.164 -1.942 1.724 2.218 2.906
C11 0.002 0.983 -1.282 -2.839 -3.693 -1.035
C12 0.492 2.067 -1.915 2.296 5.734 -1.673
C13 1.357 3.035 -1.477 2.346 -0.676 3.323
C14 1.565 4.013 -2.458 -0.601 2.524 -0.721
C15 0.613 3.734 -3.416 1.749 1.531 -2.144
O16 0.069 2.594 -3.124 -2.875 -3.744 -0.426
C17 -1.622 -0.929 1.146 1.723 -0.475 1.506
C18 -1.053 -1.032 2.381 2.158 -3.035 5.625
H19 1.638 -3.048 1.575 2.087 -1.300 0.200
H20 0.733 -2.440 -0.709 0.115 -0.395 0.877
H21 -1.136 -1.890 -1.874 -1.621 1.229 -0.384
H22 -2.566 -0.956 -1.192 -2.328 0.181 -0.416
H23 -1.278 0.362 -2.857 -0.416 1.237 -2.814
H24 0.338 0.765 -0.288 0.093 -0.045 0.250
H25 1.881 2.981 -0.450 -0.870 0.120 -1.953
H26 2.115 4.986 -2.438 -0.354 -1.359 0.248
H27 0.391 4.126 -4.502 0.460 -0.687 2.645
H28 -2.475 -0.358 1.077 -1.809 1.134 -0.543
H29 -1.575 -0.714 3.382 0.853 -0.132 -2.271

## O=C1[C@@H](Oc2ccccc2)CC[C@@H]1Cl

Energy above the relaxed shape: 6.350 eV

atom x y z Fx Fy Fz
O1 1.219 -1.288 1.818 -0.260 0.824 -0.296
C2 0.050 -1.012 1.710 0.140 -1.578 0.059
C3 -0.718 0.159 1.110 9.571 4.525 -3.576
O4 -0.727 0.122 -0.385 0.985 0.094 0.873
C5 0.481 0.609 -1.214 0.530 -1.983 19.874
C6 1.701 0.858 -0.565 1.457 0.639 -1.168
C7 2.688 1.256 -1.504 -2.003 -0.442 4.345
C8 2.456 1.443 -2.813 0.336 -0.569 -2.543
C9 1.234 1.098 -3.337 -1.195 -0.957 2.959
C10 0.201 0.553 -2.336 -4.732 1.773 -22.810
C11 -1.958 0.043 1.630 -7.884 3.202 -1.579
C12 -2.303 -1.434 1.644 -1.040 1.365 -4.409
C13 -1.055 -1.965 2.218 0.185 -2.427 -1.470
Cl14 -1.080 -1.912 3.953 0.081 -0.216 0.894
H15 0.004 1.247 1.333 -2.414 -2.985 -0.092
H16 1.939 0.755 0.528 -0.573 0.040 -1.490
H17 3.540 1.631 -1.070 2.265 0.309 0.646
H18 3.374 1.675 -3.366 -0.895 0.403 -0.437
H19 0.982 1.318 -4.331 -0.428 -0.200 -1.149
H20 -0.947 0.415 -2.989 3.580 0.079 2.872
H21 -2.684 0.759 0.850 1.582 -2.133 2.273
H22 -2.052 0.536 2.577 -0.033 -0.077 0.697
H23 -2.515 -1.734 0.422 1.046 0.468 3.438
H24 -3.244 -1.548 2.092 -0.912 -0.822 1.067
H25 -0.940 -2.995 1.794 0.611 0.667 1.020